Conformers (computed, gas phase, atoms numbered as in the SMILES, hydrogens last, from a machine-learned potential, ±0.1 kcal/mol)

**COCC[P@H]C(=O)OC**

conformer: shape | ΔE (kcal/mol)
1: C1-O2-C3-C4 180°; O2-C3-C4-P5 -58°; C3-C4-P5-C6 -175°; C4-P5-C6-O7 33°; P5-C6-O8-C9 -176° | 0.00
2: C1-O2-C3-C4 76°; O2-C3-C4-P5 180°; C3-C4-P5-C6 64°; C4-P5-C6-O7 34°; P5-C6-O8-C9 -175° | 0.36
3: C1-O2-C3-C4 -177°; O2-C3-C4-P5 64°; C3-C4-P5-C6 56°; C4-P5-C6-O7 -142°; P5-C6-O8-C9 175° | 0.72
4: C1-O2-C3-C4 172°; O2-C3-C4-P5 -64°; C3-C4-P5-C6 63°; C4-P5-C6-O7 -129°; P5-C6-O8-C9 -180° | 0.90
5: C1-O2-C3-C4 -76°; O2-C3-C4-P5 -179°; C3-C4-P5-C6 62°; C4-P5-C6-O7 35°; P5-C6-O8-C9 -175° | 1.06

**COCC[P@H]CCO**

1: C1-O2-C3-C4 180°; O2-C3-C4-P5 -69°; C3-C4-P5-C6 112°; C4-P5-C6-C7 -48°; P5-C6-C7-O8 -57°; hydrogen bond O8-H···O2 1.91 Å | 0.00
2: C1-O2-C3-C4 -179°; O2-C3-C4-P5 65°; C3-C4-P5-C6 -81°; C4-P5-C6-C7 -46°; P5-C6-C7-O8 -175° | 1.74
3: C1-O2-C3-C4 -180°; O2-C3-C4-P5 -61°; C3-C4-P5-C6 176°; C4-P5-C6-C7 175°; P5-C6-C7-O8 -64° | 1.97
4: C1-O2-C3-C4 -180°; O2-C3-C4-P5 179°; C3-C4-P5-C6 55°; C4-P5-C6-C7 168°; P5-C6-C7-O8 -63° | 2.10
5: C1-O2-C3-C4 180°; O2-C3-C4-P5 179°; C3-C4-P5-C6 53°; C4-P5-C6-C7 167°; P5-C6-C7-O8 61° | 2.79

**COCC[P@H]c1ccc(C#N)cc1**

1: C1-O2-C3-C4 -177°; O2-C3-C4-P5 58°; C3-C4-P5-C6 41°; C4-P5-C6-C7 -94° | 0.00
2: C1-O2-C3-C4 179°; O2-C3-C4-P5 -59°; C3-C4-P5-C6 180°; C4-P5-C6-C7 82° | 1.09
3: C1-O2-C3-C4 68°; O2-C3-C4-P5 53°; C3-C4-P5-C6 46°; C4-P5-C6-C7 -89° | 1.11
4: C1-O2-C3-C4 -180°; O2-C3-C4-P5 -177°; C3-C4-P5-C6 -77°; C4-P5-C6-C7 -75° | 1.68
5: C1-O2-C3-C4 78°; O2-C3-C4-P5 178°; C3-C4-P5-C6 55°; C4-P5-C6-C7 -108° | 1.92

**COCC[P@H]c1ccncc1**

1: C1-O2-C3-C4 -177°; O2-C3-C4-P5 58°; C3-C4-P5-C6 41°; C4-P5-C6-C7 -98° | 0.00
2: C1-O2-C3-C4 180°; O2-C3-C4-P5 -59°; C3-C4-P5-C6 180°; C4-P5-C6-C7 80° | 1.01
3: C1-O2-C3-C4 68°; O2-C3-C4-P5 53°; C3-C4-P5-C6 48°; C4-P5-C6-C7 87° | 1.22
4: C1-O2-C3-C4 78°; O2-C3-C4-P5 179°; C3-C4-P5-C6 57°; C4-P5-C6-C7 -110° | 1.61
5: C1-O2-C3-C4 -179°; O2-C3-C4-P5 -176°; C3-C4-P5-C6 -76°; C4-P5-C6-C7 -74° | 1.62